Enthalpies of homolysis (calculated, isolated molecules, 298.15 K, some bonds left out, ±0.5 kcal/mol)

C=CC=CCSC:

| bond | radicals formed | enthalpy of homolysis (kcal/mol) |
| --- | --- | --- |
| C-C | [CH]=C + [CH]=CCSC | 116.5 |
| C-C | [CH]=CC=C + [CH2]SC | 95.3 |
| C-S | [CH2]C=CC=C + C[S] | 54.2 |
| C-S | C=CC=CC[S] + [CH3] | 74.9 |
| C-H | [CH]=CC=CCSC + [H] | 111.8 |
| C-H | C=[C]C=CCSC + [H] | 102.1 |
| C-H | C=C[C]=CCSC + [H] | 102.4 |
| C-H | C=CC=[C]CSC + [H] | 110.3 |
| C-H | C=CC=C[CH]SC + [H] | 78.4 |
| C-H | [CH2]SCC=CC=C + [H] | 94.1 |

CCC(C#N)CCCO:

| bond | radicals formed | enthalpy of homolysis (kcal/mol) |
| --- | --- | --- |
| C-C | [CH3] + [CH2]C(C#N)CCCO | 91.6 |
| C-C | [CH2]C + N#C[CH]CCCO | 81.4 |
| C-C | CC[CH]CCCO + [C]#N | 121.4 |
| C-C | CC[CH]C#N + [CH2]CCO | 82.5 |
| C-C | [CH2]C(C#N)CC + [CH2]CO | 91.6 |
| C-C | [CH2]CC(C#N)CC + [CH2]O | 87.1 |
| C-O | [CH2]CCC(C#N)CC + [OH] | 94.4 |
| C-H | [CH2]CC(C#N)CCCO + [H] | 102.2 |
| C-H | C[CH]C(C#N)CCCO + [H] | 100.0 |
| C-H | CC[C](C#N)CCCO + [H] | 90.9 |
| C-H | CCC(C#N)[CH]CCO + [H] | 99.3 |
| C-H | CCC(C#N)C[CH]CO + [H] | 99.5 |
| C-H | CCC(C#N)CC[CH]O + [H] | 95.2 |
| O-H | CCC(C#N)CCC[O] + [H] | 105.6 |

FCC1CC1:

| bond | radicals formed | enthalpy of homolysis (kcal/mol) |
| --- | --- | --- |
| C-F | [F] + [CH2]C1CC1 | 110.3 |
| C-C | [CH2]F + [CH]1CC1 | 101.1 |
| C-H | F[CH]C1CC1 + [H] | 97.9 |
| C-H | FC[C]1CC1 + [H] | 107.8 |
| C-H | FCC1[CH]C1 + [H] | 109.2 |

CP(C)c1ccccn1:

| bond | radicals formed | enthalpy of homolysis (kcal/mol) |
| --- | --- | --- |
| C-P | [CH3] + C[P]c1ccccn1 | 70.9 |
| C-P | C[P]C + [c]1ccccn1 | 80.5 |
| C-H | [CH2]P(C)c1ccccn1 + [H] | 98.0 |
| C-H | CP(C)c1[c]cccn1 + [H] | 113.2 |
| C-H | CP(C)c1c[c]ccn1 + [H] | 111.6 |
| C-H | CP(C)c1cc[c]cn1 + [H] | 113.2 |
| C-H | CP(C)c1ccc[c]n1 + [H] | 106.8 |

C=C(C)C(CO)CCO:

| bond | radicals formed | enthalpy of homolysis (kcal/mol) |
| --- | --- | --- |
| C-C | C=[C]C(CO)CCO + [CH3] | 98.7 |
| C-C | C=[C]C + OC[CH]CCO | 95.9 |
| C-C | C=C(C)[CH]CCO + [CH2]O | 72.6 |
| C-O | [CH2]C(CCO)C(=C)C + [OH] | 94.5 |
| C-C | C=C(C)[CH]CO + [CH2]CO | 78.1 |
| C-C | [CH2]C(CO)C(=C)C + [CH2]O | 86.8 |
| C-O | [CH2]CC(CO)C(=C)C + [OH] | 93.7 |
| C-H | [CH]=C(C)C(CO)CCO + [H] | 111.6 |
| C-H | [CH2]C(=C)C(CO)CCO + [H] | 88.5 |
| C-H | C=C(C)[C](CO)CCO + [H] | 84.9 |
| C-H | C=C(C)C([CH]O)CCO + [H] | 94.4 |
| O-H | C=C(C)C(C[O])CCO + [H] | 105.9 |
| C-H | C=C(C)C([CH]CO)CO + [H] | 99.9 |
| C-H | C=C(C)C(CO)C[CH]O + [H] | 94.1 |
| O-H | C=C(C)C(CO)CC[O] + [H] | 105.2 |

COC1CC1=O:

| bond | radicals formed | enthalpy of homolysis (kcal/mol) |
| --- | --- | --- |
| C-H | [CH2]OC1CC1=O + [H] | 97.5 |
| C-H | CO[C]1CC1=O + [H] | 89.7 |

c1cc2c(s1)CCC2:

| bond | radicals formed | enthalpy of homolysis (kcal/mol) |
| --- | --- | --- |
| C-H | [c]1cc2c(s1)CCC2 + [H] | 116.9 |
| C-H | [c]1csc2c1CCC2 + [H] | 115.1 |
| C-H | [CH]1CCc2ccsc21 + [H] | 84.6 |
| C-H | [CH]1Cc2ccsc2C1 + [H] | 97.1 |
| C-H | [CH]1CCc2sccc21 + [H] | 88.0 |